## Heats of reaction, calculated (gas phase, 298.15 K, machine-learned potential, ±3 kJ/mol)

reaction,reaction enthalpy (kJ/mol)
CS(=O)(=O)c1cccc(-c2ccccc2)c1 + ClCl -> O=S(=O)(CCl)c1cccc(-c2ccccc2)c1 + Cl,-97.1
CS(=O)(=O)c1cccc(-c2ccccc2)c1 + O[N+](=O)[O-] -> CS(=O)(=O)c1cc(-c2ccccc2)ccc1[N+](=O)[O-] + O,-96.1
CS(=O)(=O)c1cccc(C2CC2)c1 + O[N+](=O)[O-] -> CS(=O)(=O)c1ccc([N+](=O)[O-])c(C2CC2)c1 + O,-106.9
CS(=O)(=O)c1cccc(C2CC2)c1 + [H][H] -> CCCc1cccc(S(C)(=O)=O)c1,-148.9
CS(=O)(=O)c1cccc(N)c1 + ClCl -> CS(=O)(=O)c1cc(N)ccc1Cl + Cl,-106.0
CS(=O)(=O)c1cccc(N)c1 + ClCl -> CS(=O)(=O)c1cc(N)cc(Cl)c1 + Cl,-119.9
CS(=O)(=O)c1cccc(S(C)(=O)=O)c1 + ClCl -> CS(=O)(=O)c1cc(Cl)cc(S(C)(=O)=O)c1 + Cl,-114.8
CS(=O)(=O)c1cccc(S(C)(=O)=O)c1 + O[N+](=O)[O-] -> CS(=O)(=O)c1cccc(S(C)(=O)=O)c1[N+](=O)[O-] + O,-77.2
CS(=O)(=O)c1cccc(S)c1 + ClCl -> CS(=O)(=O)c1ccc(Cl)c(S)c1 + Cl,-119.7
CS(=O)(=O)c1cccc(S)c1 + ClCl -> O=S(=O)(CCl)c1cccc(S)c1 + Cl,-96.8
CS(=O)(=O)c1cccc([N+](=O)[O-])c1 + ClCl -> CS(=O)(=O)c1cc(Cl)cc([N+](=O)[O-])c1 + Cl,-113.0
CS(=O)(=O)c1cccc([N+](=O)[O-])c1 + ClCl -> O=[N+]([O-])c1cccc(S(=O)(=O)CCl)c1 + Cl,-96.0
CSc1cccc(C=O)c1 + O[N+](=O)[O-] -> CSc1cc(C=O)cc([N+](=O)[O-])c1 + O,-118.8
CSc1cccc(C=O)c1 + [H][H] -> CSc1cccc(CO)c1,-56.9
CSc1cccc(Cl)c1 + ClCl -> CSc1cccc(Cl)c1Cl + Cl,-104.9
CSc1cccc(Cl)c1 + O[N+](=O)[O-] -> CSc1cccc(Cl)c1[N+](=O)[O-] + O,-89.4
CSc1cccc(S)c1 + ClCl -> CSc1cc(S)cc(Cl)c1 + Cl,-122.4
CSc1cccc(S)c1 + O[N+](=O)[O-] -> CSc1cc(S)ccc1[N+](=O)[O-] + O,-104.1
CSc1cccc([N+](=O)[O-])c1 + ClCl -> CSc1cccc([N+](=O)[O-])c1Cl + Cl,-82.9
CSc1cccc([N+](=O)[O-])c1 + ClCl -> O=[N+]([O-])c1cccc(SCCl)c1 + Cl,-105.6
Clc1cccc(C2CC2)c1 + O[N+](=O)[O-] -> O=[N+]([O-])c1c(Cl)cccc1C1CC1 + O,-97.5
Clc1cccc(C2CC2)c1 + ClCl -> Clc1cccc(C2CC2Cl)c1 + Cl,-113.4
FC(F)(F)c1cccc(Br)c1 + Cl -> FC(F)(F)c1cccc(Cl)c1 + Br,4.3
FC(F)(F)c1cccc(Br)c1 + O[N+](=O)[O-] -> O=[N+]([O-])c1ccc(Br)cc1C(F)(F)F + O,-87.7